# Bond strengths (computed, isolated molecules, 298.15 K, ±0.5 kcal/mol)

## CCCNC(=O)CN

bond	radicals formed	bond dissociation enthalpy (kcal/mol)
C-C	ethyl radical, [CH2]C + [CH2]NC(=O)CN	82.2
C-C	CCCN[C]=O + [CH2]N	82.3
C-N	[CH2]C(=O)NCCC + amino radical, [NH2]	84.2
C-H	CCCNC(=O)[CH]N + hydrogen atom, [H]	87.7
C-C	methyl radical, [CH3] + [CH2]CNC(=O)CN	90.3
C-H	CC[CH]NC(=O)CN + hydrogen atom, [H]	93.1
C-N	CCC[NH] + NC[C]=O	97.6
C-N	[CH2]CC + [NH]C(=O)CN	97.6
C-H	C[CH]CNC(=O)CN + hydrogen atom, [H]	99.4
N-H	CCCNC(=O)C[NH] + hydrogen atom, [H]	99.6
C-H	[CH2]CCNC(=O)CN + hydrogen atom, [H]	101.4
N-H	CCC[N]C(=O)CN + hydrogen atom, [H]	108.3

## CCNC(=O)C(C)N

bond	radicals formed	bond dissociation enthalpy (kcal/mol)
C-C	CCNC(=O)[CH]N + methyl radical, [CH3]	78.6
C-N	C[CH]C(=O)NCC + amino radical, [NH2]	82.5
C-C	CCN[C]=O + C[CH]N	82.7
C-H	CCNC(=O)[C](C)N + hydrogen atom, [H]	83.1
C-C	methyl radical, [CH3] + [CH2]NC(=O)C(C)N	83.1
C-H	C[CH]NC(=O)C(C)N + hydrogen atom, [H]	92.5
C-N	ethyl radical, [CH2]C + CC(N)C([NH])=O	97.7
C-N	CC[NH] + CC(N)[C]=O	98.0
N-H	CCNC(=O)C(C)[NH] + hydrogen atom, [H]	100.4
C-H	[CH2]C(N)C(=O)NCC + hydrogen atom, [H]	102.2
C-H	[CH2]CNC(=O)C(C)N + hydrogen atom, [H]	102.3
N-H	CC[N]C(=O)C(C)N + hydrogen atom, [H]	108.8

## CCNC(=O)C(N)C#N

bond	radicals formed	bond dissociation enthalpy (kcal/mol)
C-C	CCN[C]=O + N#C[CH]N	70.1
C-H	CCNC(=O)[C](N)C#N + hydrogen atom, [H]	73.8
C-N	CCNC(=O)[CH]C#N + amino radical, [NH2]	75.1
C-C	methyl radical, [CH3] + [CH2]NC(=O)C(N)C#N	83.8
C-H	C[CH]NC(=O)C(N)C#N + hydrogen atom, [H]	92.9
C-N	ethyl radical, [CH2]C + N#CC(N)C([NH])=O	98.8
C-N	CC[NH] + N#CC(N)[C]=O	100.6
N-H	CCNC(=O)C([NH])C#N + hydrogen atom, [H]	101.7
C-H	[CH2]CNC(=O)C(N)C#N + hydrogen atom, [H]	102.4
C-C	CCNC(=O)[CH]N + [C]#N	103.6
N-H	CC[N]C(=O)C(N)C#N + hydrogen atom, [H]	108.7

## CCNC(=O)C(N)C=O

bond	radicals formed	bond dissociation enthalpy (kcal/mol)
C-C	CCN[C]=O + N[CH]C=O	66.3
C-C	CCNC(=O)[CH]N + formyl radical, [CH]=O	73.4
C-H	CCNC(=O)[C](N)C=O + hydrogen atom, [H]	76.7
C-N	CCNC(=O)[CH]C=O + amino radical, [NH2]	79.5
C-C	methyl radical, [CH3] + [CH2]NC(=O)C(N)C=O	83.4
C-H	C[CH]NC(=O)C(N)C=O + hydrogen atom, [H]	92.5
C-H	CCNC(=O)C(N)[C]=O + hydrogen atom, [H]	93.5
C-N	ethyl radical, [CH2]C + [NH]C(=O)C(N)C=O	101.3
N-H	CCNC(=O)C([NH])C=O + hydrogen atom, [H]	101.9
C-N	CC[NH] + NC([C]=O)C=O	102.0
C-H	[CH2]CNC(=O)C(N)C=O + hydrogen atom, [H]	102.3
N-H	CC[N]C(=O)C(N)C=O + hydrogen atom, [H]	112.5

## CCNC(=O)C(N)CC

bond	radicals formed	bond dissociation enthalpy (kcal/mol)
C-C	CCNC(=O)[CH]N + ethyl radical, [CH2]C	77.2
C-N	CC[CH]C(=O)NCC + amino radical, [NH2]	82.7
C-C	CCN[C]=O + CC[CH]N	82.9
C-C	methyl radical, [CH3] + [CH2]NC(=O)C(N)CC	82.9
C-H	CCNC(=O)[C](N)CC + hydrogen atom, [H]	85.3
C-C	[CH2]C(N)C(=O)NCC + methyl radical, [CH3]	89.8
C-H	C[CH]NC(=O)C(N)CC + hydrogen atom, [H]	92.3
C-N	ethyl radical, [CH2]C + CCC(N)C([NH])=O	97.3
C-N	CC[NH] + CCC(N)[C]=O	97.7
C-H	C[CH]C(N)C(=O)NCC + hydrogen atom, [H]	99.4
N-H	CCNC(=O)C([NH])CC + hydrogen atom, [H]	100.1
C-H	[CH2]CC(N)C(=O)NCC + hydrogen atom, [H]	100.6
C-H	[CH2]CNC(=O)C(N)CC + hydrogen atom, [H]	102.3
N-H	CC[N]C(=O)C(N)CC + hydrogen atom, [H]	108.5

## CCNC(=O)C(N)CN

bond	radicals formed	bond dissociation enthalpy (kcal/mol)
C-C	CCNC(=O)[CH]N + [CH2]N	73.4
C-C	methyl radical, [CH3] + [CH2]NC(=O)C(N)CN	82.4
C-C	CCN[C]=O + N[CH]CN	83.2
C-H	CCNC(=O)[C](N)CN + hydrogen atom, [H]	83.9
C-N	CCNC(=O)[CH]CN + amino radical, [NH2]	84.9
C-N	[CH2]C(N)C(=O)NCC + amino radical, [NH2]	88.6
C-H	CCNC(=O)C(N)[CH]N + hydrogen atom, [H]	92.2
C-H	C[CH]NC(=O)C(N)CN + hydrogen atom, [H]	94.3
C-N	CC[NH] + NCC(N)[C]=O	99.0
C-N	ethyl radical, [CH2]C + [NH]C(=O)C(N)CN	99.0
N-H	CCNC(=O)C(N)C[NH] + hydrogen atom, [H]	100.6
N-H	CCNC(=O)C([NH])CN + hydrogen atom, [H]	101.4
C-H	[CH2]CNC(=O)C(N)CN + hydrogen atom, [H]	101.7
N-H	CC[N]C(=O)C(N)CN + hydrogen atom, [H]	110.3

## CCNC(=O)C(N)CO

bond	radicals formed	bond dissociation enthalpy (kcal/mol)
C-C	CCNC(=O)[CH]N + [CH2]O	78.3
C-C	methyl radical, [CH3] + [CH2]NC(=O)C(N)CO	83.2
C-N	CCNC(=O)[CH]CO + amino radical, [NH2]	84.9
C-C	CCN[C]=O + N[CH]CO	85.0
C-H	CCNC(=O)[C](N)CO + hydrogen atom, [H]	87.8
C-H	C[CH]NC(=O)C(N)CO + hydrogen atom, [H]	92.5
C-H	CCNC(=O)C(N)[CH]O + hydrogen atom, [H]	96.2
C-O	[CH2]C(N)C(=O)NCC + hydroxyl radical, [OH]	97.7
C-N	ethyl radical, [CH2]C + [NH]C(=O)C(N)CO	99.1
C-N	CC[NH] + NC([C]=O)CO	99.9
N-H	CCNC(=O)C([NH])CO + hydrogen atom, [H]	101.0
C-H	[CH2]CNC(=O)C(N)CO + hydrogen atom, [H]	102.3
O-H	CCNC(=O)C(N)C[O] + hydrogen atom, [H]	107.3
N-H	CC[N]C(=O)C(N)CO + hydrogen atom, [H]	110.3

## CCNC(=O)C(N)O

bond	radicals formed	bond dissociation enthalpy (kcal/mol)
C-N	CCNC(=O)[CH]O + amino radical, [NH2]	80.3
C-C	methyl radical, [CH3] + [CH2]NC(=O)C(N)O	83.7
C-H	CCNC(=O)[C](N)O + hydrogen atom, [H]	85.6
C-C	CCN[C]=O + N[CH]O	87.8
C-O	CCNC(=O)[CH]N + hydroxyl radical, [OH]	90.7
C-H	C[CH]NC(=O)C(N)O + hydrogen atom, [H]	92.8
C-N	ethyl radical, [CH2]C + [NH]C(=O)C(N)O	100.0
N-H	CCNC(=O)C([NH])O + hydrogen atom, [H]	102.1
C-H	[CH2]CNC(=O)C(N)O + hydrogen atom, [H]	102.4
C-N	CC[NH] + NC(O)[C]=O	103.5
O-H	CCNC(=O)C(N)[O] + hydrogen atom, [H]	107.4
N-H	CC[N]C(=O)C(N)O + hydrogen atom, [H]	110.9